# Tautomeric equilibria, computed (isolated molecules, 298.15 K, from a machine-learned potential, ±1.4 kJ/mol)

tautomer A,tautomer B,ΔH (A to B) (kJ/mol),ΔG (A to B) (kJ/mol)
CN=CCC(C)=O,CNC=CC(C)=O,-15.0,-16.1
CN=CCC(C)=O,C=C(O)CC=NC,39.5,43.6
CN=CCC(C)=O,C=C(O)C=CNC,43.5,48.0
C=CCC(=O)Cl,C=CC=C(O)Cl,58.3,58.8
CC(=O)NC1CCCC1F,C=C(O)NC1CCCC1F,106.9,110.3
CC(=O)NC1CCCC1F,CC(O)=NC1CCCC1F,58.4,61.7
COCCC(=NO)C(C)C,COCCC(N=O)C(C)C,73.0,70.1